**Bond strengths (calculated, isolated molecules, 298.15 K, from a machine-learned potential, ±0.5 kcal/mol)**

**CC(=O)C1CCCSC1**

bond	radicals formed	bond dissociation enthalpy (kcal/mol)
C-H	CC(=O)C1[CH]CCSC1 + hydrogen atom ([H])	99.5
C-H	CC(=O)C1C[CH]CSC1 + hydrogen atom ([H])	98.1
C-H	[CH2]C(=O)C1CCCSC1 + hydrogen atom ([H])	96.1
C-H	CC(=O)C1[CH]SCCC1 + hydrogen atom ([H])	93.8
C-H	CC(=O)C1CC[CH]SC1 + hydrogen atom ([H])	93.4
C-H	CC(=O)[C]1CCCSC1 + hydrogen atom ([H])	88.0
C-C	methyl radical ([CH3]) + O=[C]C1CCCSC1	83.8
C-C	acetyl radical (C[C]=O) + [CH]1CCCSC1	81.0

**N#CCc1cnn[nH]1**

bond	radicals formed	bond dissociation enthalpy (kcal/mol)
C-H	N#CCc1[c]nn[nH]1 + hydrogen atom ([H])	119.8
N-H	N#CCC1=CN=N[N]1 + hydrogen atom ([H])	108.1
C-C	[C]#N + [CH2]c1cnn[nH]1	105.7
C-C	[CH2]C#N + [c]1cnn[nH]1	102.3
C-H	N#C[CH]c1cnn[nH]1 + hydrogen atom ([H])	82.2

**NCNCN**

bond	radicals formed	bond dissociation enthalpy (kcal/mol)
N-H	[NH]CNCN + hydrogen atom ([H])	101.1
N-H	NC[N]CN + hydrogen atom ([H])	94.1
C-H	N[CH]NCN + hydrogen atom ([H])	92.0
C-N	amino radical ([NH2]) + [CH2]NCN	81.1
C-N	[CH2]N + [NH]CN	77.7